**Reaction thermochemistry, computed (isolated molecules, 298.15 K, ±3 kJ/mol)**

reaction: type | heat of reaction (kJ/mol) | Gibbs energy of reaction (kJ/mol) | log10 K
- COC(=O)c1ccc(C(C)(C)C)[nH]1 + ClCl -> COC(=O)c1[nH]c(C(C)(C)C)cc1Cl + Cl: chlorination of the aromatic ring | -109.3 | -106.9 | 18.7
- COC(=O)c1ccc(C(C)(C)C)[nH]1 + ClCl -> COC(=O)c1ccc(C(C)(C)CCl)[nH]1 + Cl: chlorination of a saturated carbon | -119.0 | -115.3 | 20.2
- COC(=O)c1ccc(CC(C)=O)[nH]1 + ClCl -> COC(=O)c1[nH]c(CC(C)=O)cc1Cl + Cl: chlorination of the aromatic ring | -108.4 | -105.9 | 18.6
- COC(=O)c1ccc(CC(C)=O)[nH]1 + ClCl -> CC(=O)Cc1ccc(C(=O)OCCl)[nH]1 + Cl: chlorination of a saturated carbon | -119.7 | -115.8 | 20.3
- COC(=O)c1ccc(CO)[nH]1 + O -> CO + O=C(O)c1ccc(CO)[nH]1: hydrolysis of the C(=O)-O bond | 20.0 | 15.5 | -2.7
- COC(=O)c1ccc(CO)[nH]1 + ClCl -> COC(=O)c1[nH]c(CO)cc1Cl + Cl: chlorination of the aromatic ring | -107.3 | -105.1 | 18.4
- COC(=O)c1ccc(Cl)[nH]1 + O -> CO + O=C(O)c1ccc(Cl)[nH]1: hydrolysis of the C(=O)-O bond | 20.5 | 15.9 | -2.8
- COC(=O)c1ccc(Cl)[nH]1 + O[N+](=O)[O-] -> COC(=O)c1cc([N+](=O)[O-])c(Cl)[nH]1 + O: nitration of the aromatic ring with nitric acid | -108.9 | -103.4 | 18.1
- COC(=O)c1ccc[nH]1 + O[N+](=O)[O-] -> COC(=O)c1ccc([N+](=O)[O-])[nH]1 + O: nitration of the aromatic ring with nitric acid | -119.5 | -114.0 | 20.0
- COC(=O)c1ccc[nH]1 + ClCl -> COC(=O)c1ccc(Cl)[nH]1 + Cl: chlorination of the aromatic ring | -111.6 | -110.1 | 19.3
- COCc1ccc(-c2ccc([N+](=O)[O-])cc2)[nH]1 + ClCl -> COCc1ccc(-c2ccc([N+](=O)[O-])c(Cl)c2)[nH]1 + Cl: chlorination of the aromatic ring | -92.9 | -89.7 | 15.7
- COCc1ccc(-c2ccc([N+](=O)[O-])cc2)[nH]1 + ClCl -> O=[N+]([O-])c1ccc(-c2ccc(COCCl)[nH]2)cc1 + Cl: chlorination of a saturated carbon | -134.9 | -129.9 | 22.8